Computed conformers of O=S(=O)(Nc1cccc2ccccc12)c1ccc(C(F)(F)F)cc1 (gas phase, atoms numbered as in the SMILES, hydrogens last, ±0.4 kJ/mol)

conformer: shape | ΔE (kJ/mol)
- 1: O1-S2-N4-C5 172°; S2-N4-C5-C6 76°; O1-S2-C15-C16 169°; C17-C18-C19-F20 95° | 0.0
- 2: O1-S2-N4-C5 -173°; S2-N4-C5-C6 -76°; O1-S2-C15-C16 17°; C17-C18-C19-F20 -78° | 0.2
- 3: O1-S2-N4-C5 173°; S2-N4-C5-C6 76°; O1-S2-C15-C16 169°; C17-C18-C19-F20 40° | 0.3
- 4: O1-S2-N4-C5 168°; S2-N4-C5-C6 -95°; O1-S2-C15-C16 161°; C17-C18-C19-F20 4° | 6.2
- 5: O1-S2-N4-C5 59°; S2-N4-C5-C6 95°; O1-S2-C15-C16 157°; C17-C18-C19-F20 109° | 6.2